**Isomers of C13H16O3S, calculated (gas phase, 298.15 K, from a machine-learned potential, ±1.1 kJ/mol)**

isomer: ΔH relative to the lowest isomer listed (kJ/mol)
CS(=O)(=O)[C@H]1CC[C@H](Cc2ccccc2)C1=O: 0.5
CS(=O)(=O)[C@H]1CC[C@@H](Cc2ccccc2)C1=O: 0.0